# Geometry (calculated, gas phase, Å, at the energy minimum)

21
C6H9N5S
H 1.3574 3.6998 1.4343
H -0.3075 3.4188 1.9717
S -0.8934 -3.0713 -3.6504
H 2.8934 1.4383 1.3822
H 2.0664 0.0138 2.0305
N -1.3448 1.0787 -0.7539
H 1.0263 3.2880 3.1289
H -2.1736 -5.0378 -3.4629
H -1.5789 -4.5362 -1.8639
C -0.6396 -0.9568 -1.7073
H -2.9719 -3.6993 -2.6067
C 2.1365 1.0952 2.0954
C 0.7230 3.1063 2.1007
C -0.7593 -1.8547 -2.5082
C 0.1720 1.2069 0.7460
H 2.4443 1.3745 3.1002
C -2.0243 -4.1946 -2.7926
N 0.8379 1.6838 1.8324
N -0.5089 0.0368 -0.8087
N 0.4756 0.0824 0.1153
N -0.9307 1.8277 0.2172
SMILES: CSC#Cn1nnc(N(C)C)n1

48
C16H25BO4S2
H -3.3682 -2.6031 -1.8311
O -3.2357 0.9539 0.8715
C -0.7449 0.2678 -1.7305
H -3.1881 -2.5647 -4.4472
B -1.9945 0.5554 0.5514
H -3.2147 1.5238 1.6557
H -3.7727 -0.1898 -1.4443
C 1.0054 0.7349 3.5791
H 1.2851 0.3452 0.6572
H 1.1376 2.3249 2.1397
H -2.3836 1.4828 -2.5542
C 2.0684 0.0058 3.2057
C 3.1345 0.6295 -0.4084
H 2.6464 0.6139 -1.3838
C -1.9377 0.0244 -4.0837
H 4.1664 2.5622 -0.3876
C -2.8276 -1.8675 -2.4282
H -1.8087 -2.2458 -2.5455
H -0.0424 -0.4487 -2.1582
H 2.4268 2.6483 -0.0688
H -1.3000 -1.3337 -0.2661
H -1.1522 -0.7272 -4.2341
H 0.4625 0.4012 4.4560
H 0.3969 2.7790 3.6826
H 3.8232 -0.4430 2.1211
C -1.9840 0.4721 -2.6321
C 0.4800 1.9893 2.9377
S 3.6757 1.9130 1.8697
O -3.2031 -0.5001 -4.4463
C 3.3294 2.0561 0.0871
S 2.5256 -1.3238 4.2869
C 2.5309 -2.7124 3.1337
C 2.9647 0.2168 2.0052
C -2.7763 -0.5166 -1.7383
H 4.1047 0.1390 -0.5032
H -0.1896 1.1574 -1.4338
H -1.7439 0.8488 -4.7671
C 2.2952 -0.0623 0.6545
C -3.4936 -1.7367 -3.7989
H 2.2162 -1.1383 0.4899
C -0.8974 1.7579 2.3756
O -0.8610 0.9636 1.2881
O -1.9157 2.2181 2.8362
H -4.5780 -1.7649 -3.6996
C -1.6761 -0.3824 -0.6572
H 3.2663 -2.5748 2.3439
H 2.8052 -3.5895 3.7153
H 1.5425 -2.8598 2.7050
SMILES: CS/C(=C/CC(=O)OB(O)[C@@H]1C[C@H]2COCC[C@H]21)[C@H]1CCCS1

48
C16H25BO4S2
H 2.3282 0.9181 3.0536
H -0.9801 0.0483 -2.8944
H 2.7938 4.6917 3.3077
C -1.4843 2.0174 0.2068
C 0.0094 -1.3624 -1.6081
H 3.5581 3.1103 3.1016
H -0.3112 3.7750 0.1119
H -1.4710 -2.3165 0.1954
O -2.0085 1.1223 -0.6559
C -1.3189 -3.0045 -0.6478
H -4.6469 -2.6752 -1.5073
C 2.9713 1.3015 1.0108
H 3.5376 4.2829 1.7549
H -2.5427 -3.7845 -2.2411
C 0.8979 2.0354 -0.2338
C -3.7543 -2.3467 -0.9784
H -2.7525 0.5211 1.5937
H 3.8378 1.9533 1.1095
O -0.0596 -2.7306 -1.2417
C -0.3719 2.8226 -0.4111
C 2.8145 -1.3438 0.5471
S 1.3502 3.3038 2.1001
H -0.1813 -0.7491 -0.7175
O -1.8225 2.1147 1.3637
C 2.0819 -0.8390 1.7819
H -1.2633 -4.0144 -0.2455
S 3.3510 0.1523 -0.3588
H 3.7007 -1.9128 0.8224
B -2.7857 0.0125 -0.2491
H 1.1216 1.2726 -0.9677
C 2.8390 0.3968 2.2447
H -4.1306 -0.3272 -1.8660
C -0.9683 -1.0299 -2.7221
C -2.3660 -1.5523 -2.4330
H -0.6044 -1.5053 -3.6354
H 1.0331 -1.1710 -1.9258
H -2.9129 -1.6552 -3.3706
H -3.8763 -2.5415 0.0863
H -0.5794 2.9748 -1.4680
C 1.7370 2.1615 0.8044
H 3.8365 0.1119 2.5843
H 2.0380 -1.6072 2.5534
C -2.4635 -2.8784 -1.6422
C -3.3350 -0.9079 -1.3870
H 1.0579 -0.5642 1.5214
C 2.9834 3.8864 2.6018
H 2.1844 -1.9551 -0.0946
O -3.0722 -0.2124 1.0455
SMILES: CS/C(=C\CC(=O)OB(O)[C@@H]1C[C@@H]2COCC[C@@H]21)[C@H]1CCCS1